**Calculated electron affinities of radicals (isolated molecules, 298.15 K, machine-learned potential, ±0.02 eV)**

{"radical": "[O]C(=O)CC(=O)NCC1CC1", "anion": "O=C([O-])CC(=O)NCC1CC1", "electron_affinity_ev": 4.117}
{"radical": "O=C(O)[CH]C(=O)NCC1CC1", "anion": "O=C(O)[CH-]C(=O)NCC1CC1", "electron_affinity_ev": 2.850}
{"radical": "O=C(O)CC(=O)[N]CC1CC1", "anion": "O=C(O)CC(=O)[N-]CC1CC1", "electron_affinity_ev": 3.800}
{"radical": "[CH2]C(=O)Nc1cnc(-c2ccccc2)nc1", "anion": "[CH2-]C(=O)Nc1cnc(-c2ccccc2)nc1", "electron_affinity_ev": 2.342}
{"radical": "CC(=O)[N]c1cnc(-c2ccccc2)nc1", "anion": "CC(=O)[N-]c1cnc(-c2ccccc2)nc1", "electron_affinity_ev": 3.174}
{"radical": "Cc1ncccc1[N]O", "anion": "Cc1ncccc1[N-]O", "electron_affinity_ev": 1.589}
{"radical": "Cc1ncccc1N[O]", "anion": "Cc1ncccc1N[O-]", "electron_affinity_ev": 1.311}
{"radical": "O=C[CH]C(=O)c1cccc(-c2ccccc2)c1", "anion": "O=C[CH-]C(=O)c1cccc(-c2ccccc2)c1", "electron_affinity_ev": 3.082}
{"radical": "[NH]C(=O)c1cccc(CO)c1N", "anion": "[NH-]C(=O)c1cccc(CO)c1N", "electron_affinity_ev": 3.229}
{"radical": "NC(=O)c1cccc(C[O])c1N", "anion": "NC(=O)c1cccc(C[O-])c1N", "electron_affinity_ev": 2.737}
{"radical": "[NH]c1c(CO)cccc1C(N)=O", "anion": "[NH-]c1c(CO)cccc1C(N)=O", "electron_affinity_ev": 2.608}